# Conformers of NC(=O)N1CNCC[C@@H]1C(=O)[C@H]1CCN[C@H](OCC[N+](=O)[O-])C1 (calculated, isolated molecules, atoms numbered as in the SMILES, hydrogens last, from a machine-learned potential, ±0.1 kcal/mol)

| conformer | shape | energy above the lowest (kcal/mol) |
| --- | --- | --- |
| 1 | H24-N1-C2-O3 -151°; N1-C2-N4-C5 0°; C8-C9-C10-O11 13°; C9-C10-C12-C13 146°; N15-C16-O17-C18 146°; C10 on C12 equatorial; O17 on C16 axial; hydrogen bond N1-H···O22 2.19 Å | 0.00 |
| 2 | H24-N1-C2-O3 -11°; N1-C2-N4-C5 26°; C8-C9-C10-O11 34°; C9-C10-C12-C13 168°; N15-C16-O17-C18 51°; C10 on C12 equatorial; O17 on C16 axial; hydrogen bond N1-H···O22 2.16 Å | 1.28 |
| 3 | H24-N1-C2-O3 -145°; N1-C2-N4-C5 44°; C8-C9-C10-O11 83°; C9-C10-C12-C13 106°; N15-C16-O17-C18 62° | 6.80 |
| 4 | H24-N1-C2-O3 157°; N1-C2-N4-C5 -170°; C8-C9-C10-O11 128°; C9-C10-C12-C13 114°; N15-C16-O17-C18 66°; C10 on C12 equatorial; O17 on C16 axial; hydrogen bond N1-H···O11 2.23 Å | 7.07 |
| 5 | H24-N1-C2-O3 13°; N1-C2-N4-C5 -24°; C8-C9-C10-O11 -120°; C9-C10-C12-C13 137°; N15-C16-O17-C18 61° | 7.22 |